Calculated geometry (gas phase, Å, at the energy minimum)

17
C5H11N
H 1.7336 -0.5313 -0.9438
H -1.8571 -1.5731 1.8980
H 1.6630 -0.8345 1.5814
C 0.7299 -0.2890 1.5585
C -1.6563 -0.7342 1.2335
H 0.8800 0.4366 -3.0889
H -0.4210 -0.3642 -2.2047
H -0.2991 1.2909 0.4558
C 0.2797 0.4700 -2.1810
H 0.4127 0.1368 2.5034
H -2.3712 -0.7633 0.4127
H -1.8060 0.1978 1.7940
N -0.3102 -0.8550 0.6997
H -0.2964 1.3959 -2.1943
C 1.1485 0.3893 -0.9333
H 1.8542 1.2226 -0.9067
C 0.3158 0.4047 0.3157
SMILES: CC[C@@H]1C[N@@]1C

17
C4H9FOS2
H -1.6687 0.3891 -2.5575
S 1.2750 -1.5783 1.8308
H 1.9571 1.4153 1.1853
F -1.2783 -1.4361 1.0864
S 2.2056 -0.7629 0.2174
H -0.4835 -3.1355 1.7893
C -1.5016 0.7842 -1.5599
H -0.0028 2.2712 0.0092
H 0.0022 -2.6496 0.1243
C -0.2068 -2.3101 1.1351
O -0.1205 0.6782 -1.2944
H 2.2659 1.4267 -0.5577
H -2.0839 0.2076 -0.8371
C 1.6698 0.9700 0.2344
C 0.2013 1.1926 -0.0263
H -0.4004 0.7102 0.7497
H -1.8303 1.8276 -1.5290
SMILES: COCCSSCF

21
C7H12O2
O 1.4737 0.7033 0.8007
C -0.9016 0.4729 0.8867
C -1.0220 1.9679 1.1454
H -2.2256 0.4674 -0.8205
H 0.2885 0.6321 -0.8863
H -3.0333 0.1671 0.7158
C -2.1302 -0.0378 0.1425
C 1.4177 -1.9043 -0.9333
H -0.0482 -1.9778 0.5406
O 2.6386 0.0005 -1.6840
C 2.3171 -1.1648 -1.8282
H 2.2046 0.6801 0.1712
H -0.1603 2.3439 1.6894
H -2.0926 -1.1105 -0.0463
C 0.3649 0.1614 0.1018
H -0.8202 -0.0458 1.8477
H 1.4646 -2.9838 -1.0034
C 0.5550 -1.3264 -0.0826
H -1.9232 2.1832 1.7193
H -1.0905 2.5097 0.1998
H 2.7230 -1.7382 -2.6762
SMILES: CC(C)[C@@H](O)/C=C\C=O

13
C4H7NO
N -0.5291 -0.2830 -0.1939
H 0.4105 0.9497 -1.6000
H 0.6785 -1.9221 0.0762
H 1.0274 0.5064 1.8961
H 1.5744 -0.4563 -0.3522
C 0.7382 -0.8456 0.2390
O -1.8482 2.0183 -2.4354
H 1.8589 -1.0425 2.0681
C -1.7856 1.1857 -1.5615
H -2.6764 0.8038 -1.0393
H 0.1065 -0.9450 2.2954
C 0.9459 -0.5646 1.7176
C -0.5009 0.5952 -1.1103
SMILES: CC/N=C/C=O

13
C4H7NO
H 2.0694 0.4704 0.3067
H 1.0808 -0.7969 -0.4006
O -2.1938 -0.4833 -2.2754
C 1.0534 0.0850 0.2418
H -0.4399 -0.7162 1.5833
C 0.5582 -0.2815 1.6322
C -0.7513 0.9205 -1.0578
H -0.7581 -1.3160 -1.1463
H 0.5104 0.6056 2.2606
H -1.3413 1.7558 -1.4271
H 1.2272 -1.0036 2.0964
C -1.2511 -0.4079 -1.5204
N 0.2361 1.1680 -0.2935
SMILES: CC/N=C\C=O

30
C11H15ClO2S
C -1.1619 0.3498 -2.3647
H 0.9794 0.3569 3.1229
C 2.4746 -1.4279 1.6152
H 0.8862 -1.2853 3.7738
H -0.5387 -0.5348 3.0514
C 0.9586 -1.2221 1.6266
H -0.8078 -2.4719 1.3945
C 0.6550 -0.2666 0.4580
H 0.5928 -3.0189 0.4673
H -1.0442 3.1014 -0.4104
O -0.9732 1.5803 1.3308
C -1.2754 0.9563 -3.6099
H 2.7564 -2.1465 2.3852
H 0.7741 -0.7905 -0.4911
C -1.1060 2.5188 -1.3177
H 1.3230 0.5962 0.4748
C 0.2744 -2.5714 1.4107
C -1.3092 2.3416 -3.7045
C 0.5430 -0.6305 2.9721
O -1.9781 -0.5542 0.5798
H -1.3392 0.3358 -4.4912
H 0.5518 -3.2521 2.2164
H 2.8123 -1.8147 0.6525
Cl -1.1183 -1.3769 -2.3148
H -1.4008 2.8039 -4.6767
H 3.0000 -0.4929 1.8140
S -0.9744 0.4572 0.4374
C -1.2255 3.1258 -2.5605
H -1.2529 4.2029 -2.6325
C -1.0761 1.1301 -1.2094
SMILES: CC(C)(C)CS(=O)(=O)c1ccccc1Cl